Calculated reaction energies (isolated molecules, 298.15 K, machine-learned potential, ±0.8 kcal/mol)

reaction: heat of reaction (kcal/mol) | ΔG (kcal/mol)
- CCOCP(C)c1cc(C=O)[nH]c1S + C#N (hydrogen cyanide) -> CCOCP(C)c1cc(C(O)C#N)[nH]c1S: -3.5 | 6.3
- CCOCP(C)c1cc(C=O)[nH]c1S + O[N+](=O)[O-] (nitric acid) -> CCOCP(C)c1c(S)[nH]c(C=O)c1[N+](=O)[O-] + O (water): -23.3 | -21.3
- CCOCP(C)c1cc(C=O)[nH]c1S + ClCl (chlorine) -> CCOCP(C)c1c(S)[nH]c(C=O)c1Cl + Cl (hydrogen chloride): -25.2 | -24.5
- CCOCP(C)c1cc(C=O)[nH]c1S + CN (methylamine) -> CCOCP(C)c1cc(C=NC)[nH]c1S + O (water): -3.8 | -3.2
- CC(=O)C(C)CCCc1ccccc1 + ClCl (chlorine) -> CC(=O)C(C)CCCc1ccc(Cl)cc1 + Cl (hydrogen chloride): -29.5 | -28.5
- CC(=O)C(C)CCCc1ccccc1 + CO (methanol) -> COC(C)(O)C(C)CCCc1ccccc1: -7.0 | 5.9
- CC(=O)C(C)CCCc1ccccc1 + [H][H] (hydrogen) -> CC(O)C(C)CCCc1ccccc1: -12.5 | -3.2
- CC(=O)C(C)CCCc1ccccc1 + C (methane) -> CCCC(C)C(C)=O + Cc1ccccc1 (toluene): 3.5 | -0.6
- CC(C)(C)c1cocc1S(C)(=O)=O + O[N+](=O)[O-] (nitric acid) -> CC(C)(C)c1coc([N+](=O)[O-])c1S(C)(=O)=O + O (water): -17.9 | -16.4
- CC(C)(C)c1cocc1S(C)(=O)=O + O[N+](=O)[O-] (nitric acid) -> CC(C)(C)c1c(S(C)(=O)=O)coc1[N+](=O)[O-] + O (water): -16.9 | -15.6
- CC(C)(C)c1cocc1S(C)(=O)=O + ClCl (chlorine) -> CC(C)(C)c1coc(Cl)c1S(C)(=O)=O + Cl (hydrogen chloride): -23.8 | -23.2
- CC(C)(C)c1cocc1S(C)(=O)=O + ClCl (chlorine) -> CC(C)(C)c1cocc1S(=O)(=O)CCl + Cl (hydrogen chloride): -23.3 | -22.7